Tautomeric equilibria, calculated (gas phase, 298.15 K, machine-learned potential, ±0.4 kcal/mol):

tautomer A: tautomer B | ΔH (A to B) (kcal/mol) | ΔG (A to B) (kcal/mol) | B at equilibrium (%)
OCc1cc(=S)[nH]o1: OCc1cc(S)no1 | -9.1 | -9.8 | >99